Effects of one substituent, computed (gas phase):

**Length of the C:O bond**

{"substituent": "dimethylamino", "molecule": "CC(=O)Oc1cc(N(C)C)no1", "length_of_the_c_o_bond_angstrom": 1.328}
{"substituent": "cyclopropyl", "molecule": "CC(=O)Oc1cc(C2CC2)no1", "length_of_the_c_o_bond_angstrom": 1.331}
{"substituent": "isopropyl", "molecule": "CC(=O)Oc1cc(C(C)C)no1", "length_of_the_c_o_bond_angstrom": 1.331}
{"substituent": "mercapto", "molecule": "CC(=O)Oc1cc(S)no1", "length_of_the_c_o_bond_angstrom": 1.332}
{"substituent": "phenyl", "molecule": "CC(=O)Oc1cc(-c2ccccc2)no1", "length_of_the_c_o_bond_angstrom": 1.333}
{"substituent": "H", "molecule": "CC(=O)Oc1ccno1", "length_of_the_c_o_bond_angstrom": 1.333}
{"substituent": "benzyl", "molecule": "CC(=O)Oc1cc(Cc2ccccc2)no1", "length_of_the_c_o_bond_angstrom": 1.333}
{"substituent": "methoxy", "molecule": "COc1cc(OC(C)=O)on1", "length_of_the_c_o_bond_angstrom": 1.333}
{"substituent": "bromo", "molecule": "CC(=O)Oc1cc(Br)no1", "length_of_the_c_o_bond_angstrom": 1.334}
{"substituent": "hydroxymethyl", "molecule": "CC(=O)Oc1cc(CO)no1", "length_of_the_c_o_bond_angstrom": 1.334}
{"substituent": "ethynyl", "molecule": "C#Cc1cc(OC(C)=O)on1", "length_of_the_c_o_bond_angstrom": 1.334}
{"substituent": "vinyl", "molecule": "C=Cc1cc(OC(C)=O)on1", "length_of_the_c_o_bond_angstrom": 1.335}
{"substituent": "acetoxy", "molecule": "CC(=O)Oc1cc(OC(C)=O)on1", "length_of_the_c_o_bond_angstrom": 1.335}
{"substituent": "trifluoromethyl", "molecule": "CC(=O)Oc1cc(C(F)(F)F)no1", "length_of_the_c_o_bond_angstrom": 1.337}
{"substituent": "methoxycarbonyl", "molecule": "COC(=O)c1cc(OC(C)=O)on1", "length_of_the_c_o_bond_angstrom": 1.338}
{"substituent": "methylsulfonyl", "molecule": "CC(=O)Oc1cc(S(C)(=O)=O)no1", "length_of_the_c_o_bond_angstrom": 1.338}
{"substituent": "carbamoyl", "molecule": "CC(=O)Oc1cc(C(N)=O)no1", "length_of_the_c_o_bond_angstrom": 1.340}
{"substituent": "acetyl", "molecule": "CC(=O)Oc1cc(C(C)=O)no1", "length_of_the_c_o_bond_angstrom": 1.340}
{"substituent": "nitro", "molecule": "CC(=O)Oc1cc([N+](=O)[O-])no1", "length_of_the_c_o_bond_angstrom": 1.341}
{"substituent": "carboxy", "molecule": "CC(=O)Oc1cc(C(=O)O)no1", "length_of_the_c_o_bond_angstrom": 1.342}

**Length of the C=O bond**

{"substituent": "nitro", "molecule": "O=C(O)c1cccc(C(=O)C[N+](=O)[O-])c1", "length_of_the_c_o_bond_angstrom": 1.207}
{"substituent": "cyano", "molecule": "N#CCC(=O)c1cccc(C(=O)O)c1", "length_of_the_c_o_bond_angstrom": 1.210}
{"substituent": "trifluoromethyl", "molecule": "O=C(O)c1cccc(C(=O)CC(F)(F)F)c1", "length_of_the_c_o_bond_angstrom": 1.210}
{"substituent": "bromo", "molecule": "O=C(O)c1cccc(C(=O)CBr)c1", "length_of_the_c_o_bond_angstrom": 1.213}
{"substituent": "fluoro", "molecule": "O=C(O)c1cccc(C(=O)CF)c1", "length_of_the_c_o_bond_angstrom": 1.213}
{"substituent": "cyclopropyl", "molecule": "O=C(O)c1cccc(C(=O)CC2CC2)c1", "length_of_the_c_o_bond_angstrom": 1.213}
{"substituent": "amino", "molecule": "NCC(=O)c1cccc(C(=O)O)c1", "length_of_the_c_o_bond_angstrom": 1.214}
{"substituent": "H", "molecule": "CC(=O)c1cccc(C(=O)O)c1", "length_of_the_c_o_bond_angstrom": 1.214}
{"substituent": "acetyl", "molecule": "CC(=O)CC(=O)c1cccc(C(=O)O)c1", "length_of_the_c_o_bond_angstrom": 1.214}
{"substituent": "vinyl", "molecule": "C=CCC(=O)c1cccc(C(=O)O)c1", "length_of_the_c_o_bond_angstrom": 1.214}
{"substituent": "mercapto", "molecule": "O=C(O)c1cccc(C(=O)CS)c1", "length_of_the_c_o_bond_angstrom": 1.214}
{"substituent": "isopropyl", "molecule": "CC(C)CC(=O)c1cccc(C(=O)O)c1", "length_of_the_c_o_bond_angstrom": 1.214}
{"substituent": "methoxy", "molecule": "COCC(=O)c1cccc(C(=O)O)c1", "length_of_the_c_o_bond_angstrom": 1.215}
{"substituent": "dimethylamino", "molecule": "CN(C)CC(=O)c1cccc(C(=O)O)c1", "length_of_the_c_o_bond_angstrom": 1.215}
{"substituent": "phenyl", "molecule": "O=C(O)c1cccc(C(=O)Cc2ccccc2)c1", "length_of_the_c_o_bond_angstrom": 1.215}
{"substituent": "acetamido", "molecule": "CC(=O)NCC(=O)c1cccc(C(=O)O)c1", "length_of_the_c_o_bond_angstrom": 1.215}
{"substituent": "hydroxy", "molecule": "O=C(O)c1cccc(C(=O)CO)c1", "length_of_the_c_o_bond_angstrom": 1.216}
{"substituent": "aminomethyl", "molecule": "NCCC(=O)c1cccc(C(=O)O)c1", "length_of_the_c_o_bond_angstrom": 1.216}
{"substituent": "hydroxymethyl", "molecule": "O=C(O)c1cccc(C(=O)CCO)c1", "length_of_the_c_o_bond_angstrom": 1.218}
{"substituent": "carboxy", "molecule": "O=C(O)CC(=O)c1cccc(C(=O)O)c1", "length_of_the_c_o_bond_angstrom": 1.222}

**Length of the N-S bond**

{"substituent": "methoxy", "molecule": "COCNS(=O)(=O)c1cccc(C2CC2)c1", "length_of_the_n_s_bond_angstrom": 1.623}
{"substituent": "carbamoyl", "molecule": "NC(=O)CNS(=O)(=O)c1cccc(C2CC2)c1", "length_of_the_n_s_bond_angstrom": 1.626}
{"substituent": "ethyl", "molecule": "CCCNS(=O)(=O)c1cccc(C2CC2)c1", "length_of_the_n_s_bond_angstrom": 1.631}
{"substituent": "trifluoromethyl", "molecule": "O=S(=O)(NCC(F)(F)F)c1cccc(C2CC2)c1", "length_of_the_n_s_bond_angstrom": 1.632}
{"substituent": "dimethylamino", "molecule": "CN(C)CNS(=O)(=O)c1cccc(C2CC2)c1", "length_of_the_n_s_bond_angstrom": 1.632}
{"substituent": "amino", "molecule": "NCNS(=O)(=O)c1cccc(C2CC2)c1", "length_of_the_n_s_bond_angstrom": 1.633}
{"substituent": "isopropyl", "molecule": "CC(C)CNS(=O)(=O)c1cccc(C2CC2)c1", "length_of_the_n_s_bond_angstrom": 1.633}
{"substituent": "tert-butyl", "molecule": "CC(C)(C)CNS(=O)(=O)c1cccc(C2CC2)c1", "length_of_the_n_s_bond_angstrom": 1.634}
{"substituent": "methyl", "molecule": "CCNS(=O)(=O)c1cccc(C2CC2)c1", "length_of_the_n_s_bond_angstrom": 1.634}
{"substituent": "methoxycarbonyl", "molecule": "COC(=O)CNS(=O)(=O)c1cccc(C2CC2)c1", "length_of_the_n_s_bond_angstrom": 1.635}
{"substituent": "acetoxy", "molecule": "CC(=O)OCNS(=O)(=O)c1cccc(C2CC2)c1", "length_of_the_n_s_bond_angstrom": 1.638}
{"substituent": "ethynyl", "molecule": "C#CCNS(=O)(=O)c1cccc(C2CC2)c1", "length_of_the_n_s_bond_angstrom": 1.641}
{"substituent": "hydroxymethyl", "molecule": "O=S(=O)(NCCO)c1cccc(C2CC2)c1", "length_of_the_n_s_bond_angstrom": 1.642}
{"substituent": "hydroxy", "molecule": "O=S(=O)(NCO)c1cccc(C2CC2)c1", "length_of_the_n_s_bond_angstrom": 1.642}
{"substituent": "vinyl", "molecule": "C=CCNS(=O)(=O)c1cccc(C2CC2)c1", "length_of_the_n_s_bond_angstrom": 1.642}
{"substituent": "mercapto", "molecule": "O=S(=O)(NCS)c1cccc(C2CC2)c1", "length_of_the_n_s_bond_angstrom": 1.642}
{"substituent": "methylsulfonyl", "molecule": "CS(=O)(=O)CNS(=O)(=O)c1cccc(C2CC2)c1", "length_of_the_n_s_bond_angstrom": 1.644}
{"substituent": "carboxy", "molecule": "O=C(O)CNS(=O)(=O)c1cccc(C2CC2)c1", "length_of_the_n_s_bond_angstrom": 1.645}
{"substituent": "chloro", "molecule": "O=S(=O)(NCCl)c1cccc(C2CC2)c1", "length_of_the_n_s_bond_angstrom": 1.648}
{"substituent": "bromo", "molecule": "O=S(=O)(NCBr)c1cccc(C2CC2)c1", "length_of_the_n_s_bond_angstrom": 1.649}